**Computed geometry and vibrations (gas phase, Å, at the energy minimum)**

C=C(C)CC[C@@H](Br)C(N)=O, C7H12BrNO:

Frequencies (harmonic, cm-1): 31, 38, 48, 87, 150, 193, 209, 250, 314, 332, 353, 367, 399, 429, 536, 558, 617, 659, 721, 736, 788, 867, 920, 926, 946, 992, 1026, 1056, 1078, 1100, 1109, 1169, 1223, 1254, 1304, 1322, 1365, 1390, 1398, 1419, 1453, 1478, 1489, 1498, 1507, 1616, 1705, 1753, 3027, 3034, 3052, 3086, 3091, 3104, 3120, 3128, 3140, 3230, 3600, 3738
Zero-point energy: 4.992 eV
Entropy at 298.15 K (vibrations below 60 cm^-1 counted as 60): 457.6 J/(mol K)
Rotational constants (GHz): 1.145, 0.692, 0.485

22
C=C(C)CC[C@@H](Br)C(N)=O C7H12BrNO
O -2.415 0.197 -1.557
C 0.800 -0.811 1.094
H -0.489 -1.171 -3.647
H -1.226 1.174 1.535
H 0.021 0.829 -0.927
H -0.278 -2.126 -0.243
N -1.358 -0.871 -3.246
C 1.935 1.379 1.292
C -0.365 1.175 2.206
H 1.772 -1.115 0.706
H -0.203 2.195 2.547
H -2.199 -0.883 -3.792
H 0.584 -1.441 1.961
H -1.267 -0.848 0.452
C -1.401 -0.272 -2.041
C -0.281 -1.074 0.045
Br 1.501 -0.695 -2.169
H 1.976 2.415 1.600
C 0.856 0.629 1.526
H -0.632 0.559 3.067
H 2.801 0.970 0.790
C -0.132 -0.212 -1.200

CC[C@@H]1CC[C@@H]2SCCC[C@@H]2C[C@@H]1/C=C/n1cccn1, C17H26N2S:

Frequencies (harmonic, cm-1): 29, 35, 41, 63, 96, 102, 112, 132, 134, 186, 199, 220, 250, 265, 279, 298, 314, 332, 358, 367, 382, 402, 413, 474, 503, 527, 557, 611, 625, 629, 670, 697, 728, 756, 761, 786, 811, 835, 845, 847, 852, 875, 897, 898, 903, 931, 939, 956, 971, 978, 985, 1010, 1014, 1028, 1044, 1061, 1064, 1089, 1092, 1108, 1112, 1115, 1128, 1149, 1170, 1184, 1186, 1204, 1206, 1234, 1256, 1257, 1274, 1288, 1293, 1301, 1311, 1322, 1324, 1334, 1345, 1349, 1356, 1359, 1370, 1377, 1387, 1391, 1394, 1399, 1411, 1416, 1418, 1439, 1471, 1473, 1483, 1488, 1490, 1491, 1496, 1505, 1511, 1515, 1562, 1732, 2990, 2999, 3007, 3009, 3016, 3023, 3024, 3028, 3031, 3033, 3034, 3036, 3063, 3066, 3066, 3074, 3079, 3083, 3104, 3106, 3112, 3172, 3193, 3254, 3262, 3283
Zero-point energy: 11.084 eV
Entropy at 298.15 K (vibrations below 60 cm^-1 counted as 60): 590.4 J/(mol K)
Rotational constants (GHz): 0.451, 0.164, 0.138

46
CC[C@@H]1CC[C@@H]2SCCC[C@@H]2C[C@@H]1/C=C/n1cccn1 C17H26N2S
H 1.456 -0.133 -1.466
H 3.588 -3.368 2.561
H -1.818 3.018 -0.110
H -1.973 -0.021 0.096
N 0.484 -3.929 1.780
H 0.547 0.695 3.031
C 0.213 1.609 -1.719
C -0.443 1.099 1.165
C 0.849 -5.112 2.260
H 1.961 1.582 -2.972
H -0.612 2.872 3.350
H -1.489 0.139 -5.095
C 0.513 0.253 -1.070
N 1.588 -3.165 1.883
C -1.123 0.878 -4.384
C 2.634 -3.844 2.416
C -1.828 0.979 0.515
C 2.194 -5.119 2.677
H -0.980 -0.131 2.851
H -0.352 -1.755 0.755
C -1.152 1.931 3.464
C 1.601 -1.822 1.466
H 0.637 2.405 -1.096
C 0.621 0.231 0.462
H -0.122 2.140 1.047
C -0.477 0.822 2.669
C 0.566 -1.198 0.911
C 0.361 0.695 -4.107
C -1.291 1.909 -1.857
H -0.250 -0.462 -1.385
H 0.131 -5.914 2.289
H 0.539 -0.321 -3.749
H 0.728 2.718 -3.495
H -2.178 2.098 3.137
H -1.385 2.859 -2.393
H 0.910 0.807 -5.045
H -1.311 1.869 -4.804
S -2.138 0.681 -2.901
C 0.884 1.711 -3.095
H -3.134 2.089 -0.798
H 1.598 0.635 0.749
H 2.550 -1.334 1.644
C -2.071 2.048 -0.549
H -2.597 1.096 1.280
H 2.756 -5.930 3.103
H -1.183 1.690 4.526

CS[C@@H]1[C@H]2[C@H](CO)[C@@H]12, C6H10OS:

Frequencies (harmonic, cm-1): 56, 79, 128, 160, 172, 201, 297, 331, 365, 426, 501, 625, 738, 822, 830, 882, 895, 964, 979, 994, 1054, 1066, 1088, 1100, 1126, 1139, 1153, 1218, 1251, 1290, 1336, 1353, 1360, 1416, 1456, 1476, 1491, 1517, 3008, 3047, 3077, 3090, 3108, 3136, 3149, 3244, 3256, 3840
Zero-point energy: 4.047 eV
Entropy at 298.15 K (vibrations below 60 cm^-1 counted as 60): 400.0 J/(mol K)
Rotational constants (GHz): 6.947, 0.686, 0.657

18
CS[C@@H]1[C@H]2[C@H](CO)[C@@H]12 C6H10OS
C 0.139 0.541 -0.106
H 3.962 -1.322 -1.472
O -3.437 0.857 1.023
C 3.235 -0.937 -0.762
H 0.412 1.284 -0.835
H -3.559 -0.014 0.640
H -0.911 0.154 1.815
H -1.362 -0.886 -1.142
H -2.272 1.610 -0.529
H 3.257 0.150 -0.776
C -1.062 0.432 0.774
C -2.208 1.375 0.539
H -2.050 2.306 1.079
C 0.642 -0.862 0.036
C -0.794 -0.610 -0.271
H 0.903 -1.223 1.030
S 1.621 -1.553 -1.275
H 3.484 -1.302 0.232

CCCC(=O)NO, C4H9NO2:

Frequencies (harmonic, cm-1): 42, 96, 171, 248, 261, 311, 396, 423, 440, 491, 620, 707, 820, 889, 905, 979, 1048, 1076, 1107, 1132, 1236, 1271, 1304, 1374, 1385, 1424, 1441, 1479, 1495, 1509, 1513, 1564, 1732, 3037, 3042, 3057, 3091, 3098, 3118, 3123, 3572, 3632
Zero-point energy: 3.698 eV
Entropy at 298.15 K (vibrations below 60 cm^-1 counted as 60): 367.8 J/(mol K)
Rotational constants (GHz): 5.182, 1.497, 1.452

16
CCCC(=O)NO C4H9NO2
H 1.175 -0.034 -1.684
H 1.237 0.830 2.750
C -0.408 0.811 -0.528
H -1.160 -1.855 -0.891
C -0.101 -1.647 -1.047
C 0.360 0.748 0.765
H -1.296 1.024 1.958
N -0.382 0.607 1.895
H -0.389 -0.063 -2.481
O 0.324 0.749 3.088
H 0.278 -2.363 -1.774
H -0.279 1.819 -0.925
C 0.113 -0.219 -1.526
H -1.473 0.658 -0.338
H 0.418 -1.825 -0.105
O 1.581 0.763 0.842

CC(C)C[P@@](C)c1cncc(Br)n1, C9H14BrN2P:

Frequencies (harmonic, cm-1): 16, 31, 43, 103, 121, 139, 160, 199, 222, 228, 241, 267, 294, 306, 322, 353, 407, 428, 446, 452, 562, 645, 714, 733, 760, 806, 821, 858, 898, 914, 916, 933, 971, 976, 978, 1020, 1076, 1121, 1138, 1182, 1187, 1202, 1212, 1241, 1262, 1318, 1365, 1375, 1405, 1409, 1421, 1423, 1456, 1469, 1478, 1495, 1499, 1510, 1516, 1548, 1585, 3004, 3017, 3025, 3028, 3034, 3073, 3098, 3103, 3111, 3116, 3128, 3132, 3191, 3201
Zero-point energy: 5.917 eV
Entropy at 298.15 K (vibrations below 60 cm^-1 counted as 60): 513.8 J/(mol K)
Rotational constants (GHz): 0.733, 0.281, 0.256

27
CC(C)C[P@@](C)c1cncc(Br)n1 C9H14BrN2P
C -1.100 1.035 1.024
H 2.569 -2.506 0.698
N 1.955 0.663 -3.022
H -2.931 0.573 2.075
H -3.079 1.917 0.941
H 2.688 1.215 -1.168
H -0.831 1.385 0.021
H -0.850 1.730 3.053
H -0.612 -0.663 2.266
C 1.566 -2.238 1.026
H -0.981 -1.087 0.591
C 1.213 -0.336 -0.974
H 1.048 -0.085 -4.726
H 0.831 -2.785 0.438
C 0.317 -1.041 -2.927
C -0.577 2.041 2.042
H 0.508 2.132 2.001
C 2.001 0.561 -1.688
C -0.481 -0.350 1.225
Br -0.877 -2.162 -3.872
C -2.619 0.941 1.095
H -3.007 0.257 0.341
H -1.009 3.026 1.868
P 1.326 -0.424 0.865
N 0.354 -1.148 -1.620
C 1.110 -0.142 -3.648
H 1.469 -2.508 2.077

C/[N+]([O-])=C/c1ccncc1, C7H8N2O:

Frequencies (harmonic, cm-1): 71, 93, 157, 178, 278, 336, 355, 388, 506, 536, 611, 668, 678, 748, 773, 842, 882, 893, 982, 984, 1005, 1010, 1089, 1104, 1115, 1149, 1215, 1232, 1253, 1285, 1363, 1437, 1441, 1468, 1478, 1510, 1527, 1589, 1634, 1639, 3075, 3171, 3173, 3177, 3178, 3191, 3225, 3255
Zero-point energy: 3.902 eV
Entropy at 298.15 K (vibrations below 60 cm^-1 counted as 60): 384.4 J/(mol K)
Rotational constants (GHz): 3.951, 0.774, 0.650

18
C/[N+]([O-])=C/c1ccncc1 C7H8N2O
N 0.391 2.498 -2.180
C 0.310 2.622 -0.854
H 0.371 1.163 -3.746
C 0.142 0.131 -1.883
C 0.147 1.562 0.032
H -0.414 -3.109 1.503
C 0.305 1.257 -2.670
H -0.185 -1.885 -0.232
H 0.380 3.631 -0.469
H 0.078 -0.846 -2.344
H 0.459 -2.454 2.920
C -0.377 -2.315 2.242
N -0.198 -1.010 1.593
H 0.089 1.727 1.094
H -1.301 -2.270 2.810
C -0.116 -0.942 0.284
O -0.138 -0.027 2.392
C 0.058 0.267 -0.490